Enthalpies of homolysis (computed, gas phase, 298.15 K, ±0.5 kcal/mol)

C#CC12CC1CCCCC2NC(C)=O:

| bond | radicals formed | enthalpy of homolysis (kcal/mol) |
| --- | --- | --- |
| C-C | [C]#C + CC(=O)NC1CCCCC2C[C]21 | 133.6 |
| C-H | [C]#CC12CC1CCCCC2NC(C)=O + [H] | 129.9 |
| C-H | C#CC12[CH]C1CCCCC2NC(C)=O + [H] | 109.6 |
| N-H | C#CC12CC1CCCCC2[N]C(C)=O + [H] | 108.2 |
| C-H | C#CC12C[C]1CCCCC2NC(C)=O + [H] | 106.0 |
| C-H | C#CC12CC1CCC[CH]C2NC(C)=O + [H] | 99.9 |
| C-H | C#CC12CC1CC[CH]CC2NC(C)=O + [H] | 98.8 |
| C-H | C#CC12CC1C[CH]CCC2NC(C)=O + [H] | 98.7 |
| C-H | C#CC12CC1CCCCC2NC([CH2])=O + [H] | 98.4 |
| C-N | C#CC12CC1CCCCC2[NH] + C[C]=O | 98.4 |
| C-H | C#CC12CC1[CH]CCCC2NC(C)=O + [H] | 97.0 |
| C-N | C#CC12[CH]CCCCC1C2 + CC([NH])=O | 95.9 |
| C-H | C#CC12CC1CCCC[C]2NC(C)=O + [H] | 94.3 |
| C-C | C#CC12CC1CCCCC2N[C]=O + [CH3] | 88.4 |

C#CC12CCC(N(C)C)C1OC2:

| bond | radicals formed | enthalpy of homolysis (kcal/mol) |
| --- | --- | --- |
| C-H | [C]#CC12CCC(N(C)C)C1OC2 + [H] | 133.1 |
| C-C | [C]#C + CN(C)C1CC[C]2COC21 | 130.5 |
| C-H | C#CC12CCC(N(C)C)[C]1OC2 + [H] | 99.7 |
| C-H | C#CC12C[CH]C(N(C)C)C1OC2 + [H] | 98.6 |
| C-H | C#CC12[CH]CC(N(C)C)C1OC2 + [H] | 98.5 |
| C-H | C#CC12[CH]OC1C(N(C)C)CC2 + [H] | 96.5 |
| C-H | C#CC12CCC(N([CH2])C)C1OC2 + [H] | 91.6 |
| C-H | C#CC12CC[C](N(C)C)C1OC2 + [H] | 89.0 |
| C-N | C#CC12CC[CH]C1OC2 + C[N]C | 78.0 |
| C-N | C#CC12CCC([N]C)C1OC2 + [CH3] | 76.7 |

C#CC12CCC1NCN2:

| bond | radicals formed | enthalpy of homolysis (kcal/mol) |
| --- | --- | --- |
| C-H | [C]#CC12CCC1NCN2 + [H] | 131.8 |
| C-C | [C]#C + C1N[C]2CCC2N1 | 127.4 |
| C-H | C#CC12CC[C]1NCN2 + [H] | 100.7 |
| C-H | C#CC12[CH]CC1NCN2 + [H] | 100.6 |
| C-H | C#CC12C[CH]C1NCN2 + [H] | 99.9 |
| N-H | C#CC12CCC1NC[N]2 + [H] | 95.4 |
| N-H | C#CC12CCC1[N]CN2 + [H] | 94.4 |
| C-H | C#CC12CCC1N[CH]N2 + [H] | 92.8 |

C#CC12CCCCC1CN2:

| bond | radicals formed | enthalpy of homolysis (kcal/mol) |
| --- | --- | --- |
| C-H | [C]#CC12CCCCC1CN2 + [H] | 131.9 |
| C-C | [C]#C + C1CCC2CN[C]2C1 | 120.0 |
| C-H | C#CC12CCCC[C]1CN2 + [H] | 100.3 |
| C-H | C#CC12[CH]CCCC1CN2 + [H] | 98.2 |
| C-H | C#CC12CC[CH]CC1CN2 + [H] | 97.9 |
| C-H | C#CC12C[CH]CCC1CN2 + [H] | 97.8 |
| C-H | C#CC12CCC[CH]C1CN2 + [H] | 97.1 |
| C-H | C#CC12CCCCC1[CH]N2 + [H] | 96.3 |
| N-H | C#CC12CCCCC1C[N]2 + [H] | 96.1 |